## Calculated dissociation curves (gas phase, molecules kept rigid in the shapes that they have in contact, zero with the same shapes far apart, ±0.1 kcal/mol)

### CS[C@@H]1CC1=O and c1ccoc1, S···C

distance (Å): energy (kcal/mol)
- 3.55: -1.9
- 3.75: -3.9
- 3.95: -4.3
- 4.15: -4.1
- 4.35: -3.6
- 4.65: -2.8
- 4.95: -2.1
- 5.45: -1.2
- 5.95: -0.8
- 6.95: -0.3
- 7.95: -0.2
- 9.95: -0.1

### COC(=O)CF and C1CO1, C···O

- 2.43: -2.8
- 2.63: -5.9
- 2.83: -6.6
- 3.03: -6.2
- 3.23: -5.4
- 3.53: -4.2
- 3.83: -3.2
- 4.33: -2.0
- 4.83: -1.3
- 5.83: -0.6
- 6.83: -0.3
- 8.83: -0.1

### NC(=O)C=S and CBr, H···Br

- 2.21: -2.2
- 2.41: -5.2
- 2.61: -5.8
- 2.81: -5.5
- 3.01: -4.8
- 3.31: -3.7
- 3.61: -2.8
- 4.11: -1.7
- 4.61: -1.1
- 5.61: -0.5
- 6.61: -0.3
- 8.61: -0.1

### CC#C[C@@H](C)N and CNC(C)=O, C···H

- 1.97: -3.1
- 2.17: -5.5
- 2.37: -6.0
- 2.57: -5.7
- 2.77: -5.0
- 3.07: -3.8
- 3.37: -2.8
- 3.87: -1.5
- 4.37: -0.8
- 5.37: -0.3
- 6.37: -0.1
- 8.37: 0.0

### C=COCCF and Fc1ccccc1, C···C

- 2.97: -1.9
- 3.17: -3.4
- 3.37: -3.8
- 3.57: -3.6
- 3.77: -3.2
- 4.07: -2.5
- 4.37: -1.8
- 4.87: -1.1
- 5.37: -0.7
- 6.37: -0.3
- 7.37: -0.1
- 9.37: 0.0

### C#CC/C=N/O and C=C, H···C

- 2.01: -1.7
- 2.21: -3.6
- 2.41: -4.0
- 2.61: -3.8
- 2.81: -3.3
- 3.11: -2.5
- 3.41: -1.8
- 3.91: -1.0
- 4.41: -0.6
- 5.41: -0.2
- 6.41: -0.1
- 8.41: 0.0